# Electron affinities of radicals, calculated (gas phase, 298.15 K, from a machine-learned potential, ±0.6 kcal/mol)

radical	anion	electron affinity (kcal/mol)
CCOC1OCCC1SCc1cnc([O])nn1	CCOC1OCCC1SCc1cnc([O-])nn1	78.8